Computed isomers (isolated molecules, 298.15 K, ±0.013 eV):

C11H16O3:

isomer: ΔH relative to the lowest isomer listed (eV)
- C=C[C@@H](C[C@H](C=C)C(=O)OC)C(C)=O: 0.000
- C=C[C@H](C[C@H](C=C)C(=O)OC)C(C)=O: 0.020

C17H29NO5S:

- O=C(O)[C@@]1(CN[C@@H]2CCC[C@H](CCO)O2)CCC[C@@H]2OCC[C@@H]2S1: 0.000
- O=C(O)[C@@]1(CN[C@@H]2CCC[C@H](CCO)O2)CCC[C@@H]2OCC[C@H]2S1: 0.145
- O=C(O)[C@@]1(CN[C@@H]2CCC[C@@H](CCO)O2)CCC[C@@H]2OCC[C@@H]2S1: 0.158

C12H20N6OS:

- CC(=O)N(C[C@@]1(N)CCC[C@H]2CNS[C@@H]21)c1c[nH]nn1: 0.000
- CC(=O)N(C[C@@]1(N)CCC[C@H]2CNS[C@H]21)c1c[nH]nn1: 0.035
- CC(=O)N(C[C@@]1(N)CCC[C@@H]2CNS[C@H]21)c1c[nH]nn1: 0.101
- CC(=O)N(C[C@@]1(N)CCC[C@@H]2CNS[C@@H]21)c1c[nH]nn1: 0.107